## Computed conformers (gas phase, atoms numbered as in the SMILES, hydrogens last, ±0.4 kJ/mol)

### C=C[C@H](CC#N)C[C@@H]([SiH3])C=C

conformer: shape | relative energy (kJ/mol)
- 1: C1-C2-C3-C4 -121°; C2-C3-C4-C5 -62°; C2-C3-C7-C8 -65°; C3-C7-C8-Si9 174°; C7-C8-C10-C11 130° | 0.00
- 2: C1-C2-C3-C4 -120°; C2-C3-C4-C5 176°; C2-C3-C7-C8 -69°; C3-C7-C8-Si9 170°; C7-C8-C10-C11 -20° | 0.93
- 3: C1-C2-C3-C4 -116°; C2-C3-C4-C5 63°; C2-C3-C7-C8 -63°; C3-C7-C8-Si9 175°; C7-C8-C10-C11 129° | 2.45
- 4: C1-C2-C3-C4 -120°; C2-C3-C4-C5 -62°; C2-C3-C7-C8 -65°; C3-C7-C8-Si9 171°; C7-C8-C10-C11 -21° | 2.49
- 5: C1-C2-C3-C4 8°; C2-C3-C4-C5 173°; C2-C3-C7-C8 -65°; C3-C7-C8-Si9 174°; C7-C8-C10-C11 -22° | 6.54

### O/C(=C/C(F)F)C1CC1

- 1: H10-O1-C2-C3 0°; C2-C3-C4-F5 -58°; O1-C2-C7-C8 -34° | 0.00
- 2: H10-O1-C2-C3 -171°; C2-C3-C4-F5 134°; O1-C2-C7-C8 -133° | 1.27
- 3: H10-O1-C2-C3 -173°; C2-C3-C4-F5 34°; O1-C2-C7-C8 -60° | 9.63

### C[Si](C)(C)CC(=O)CC(=O)O

- 1: C1-Si2-C5-C6 -173°; Si2-C5-C6-O7 -86°; C5-C6-C8-C9 -145°; C6-C8-C9-O10 151°; C8-C9-O11-H25 8°; hydrogen bond O11-H···O7 1.74 Å | 0.00
- 2: C1-Si2-C5-C6 174°; Si2-C5-C6-O7 82°; C5-C6-C8-C9 155°; C6-C8-C9-O10 -82°; C8-C9-O11-H25 -176° | 6.14
- 3: C1-Si2-C5-C6 -57°; Si2-C5-C6-O7 -83°; C5-C6-C8-C9 56°; C6-C8-C9-O10 -88°; C8-C9-O11-H25 -178° | 7.77
- 4: C1-Si2-C5-C6 67°; Si2-C5-C6-O7 -80°; C5-C6-C8-C9 75°; C6-C8-C9-O10 -11°; C8-C9-O11-H25 180° | 8.91

### NCc1cccc(C2CC2)c1

- 1: H12-N1-C2-C3 -65°; N1-C2-C3-C4 140°; C6-C7-C8-C9 -148° | 0.00
- 2: H12-N1-C2-C3 58°; N1-C2-C3-C4 -89°; C6-C7-C8-C9 145° | 0.34
- 3: H12-N1-C2-C3 -178°; N1-C2-C3-C4 -139°; C6-C7-C8-C9 -34° | 0.62
- 4: H12-N1-C2-C3 177°; N1-C2-C3-C4 -44°; C6-C7-C8-C9 -145° | 1.02
- 5: H12-N1-C2-C3 -65°; N1-C2-C3-C4 -40°; C6-C7-C8-C9 -34° | 1.03

### C#CCOCC(C)(C)C

- 1: C2-C3-O4-C5 67°; C3-O4-C5-C6 178°; O4-C5-C6-C7 179° | 0.00
- 2: C2-C3-O4-C5 180°; C3-O4-C5-C6 180°; O4-C5-C6-C7 -61° | 3.95

### C#CC[C@H](C=C)S/C=C/Cc1ccccc1

- 1: C2-C3-C4-C5 -65°; C3-C4-C5-C6 -12°; C3-C4-S7-C8 65°; C4-S7-C8-C9 -144°; C8-C9-C10-C11 -8° | 0.00
- 2: C2-C3-C4-C5 -172°; C3-C4-C5-C6 -14°; C3-C4-S7-C8 62°; C4-S7-C8-C9 -144°; C8-C9-C10-C11 -11° | 1.11
- 3: C2-C3-C4-C5 -66°; C3-C4-C5-C6 -9°; C3-C4-S7-C8 64°; C4-S7-C8-C9 -138°; C8-C9-C10-C11 -122° | 3.04
- 4: C2-C3-C4-C5 -176°; C3-C4-C5-C6 127°; C3-C4-S7-C8 -177°; C4-S7-C8-C9 -153°; C8-C9-C10-C11 -9° | 3.79
- 5: C2-C3-C4-C5 -66°; C3-C4-C5-C6 125°; C3-C4-S7-C8 -175°; C4-S7-C8-C9 -149°; C8-C9-C10-C11 113° | 4.90